## Calculated electron affinities of radicals (gas phase, 298.15 K, ±0.02 eV)

| radical | anion | electron affinity (eV) |
| --- | --- | --- |
| COC(=O)c1nc(C[O])co1 | COC(=O)c1nc(C[O-])co1 | 2.391 |
| COC(=O)c1nc([O])co1 | COC(=O)c1nc([O-])co1 | 2.520 |
| [CH2]C(=O)Oc1coc(C(=O)OC)n1 | [CH2-]C(=O)Oc1coc(C(=O)OC)n1 | 2.448 |